Isomers (calculated, gas phase, 298.15 K):

C14H20BrN5O3 (±1.4 kJ/mol)

isomer	relative enthalpy (kJ/mol)
CO[C@H]1C[C@H](N(C)C)OC[C@H]1[C@@H](O)c1cc(Br)c2[nH]nnc2n1	0.6
CO[C@H]1C[C@H](N(C)C)OC[C@H]1[C@H](O)c1cc(Br)c2[nH]nnc2n1	6.3
CO[C@H]1C[C@@H](N(C)C)OC[C@@H]1[C@H](O)c1cc(Br)c2[nH]nnc2n1	0.0
CO[C@H]1C[C@H](N(C)C)OC[C@@H]1[C@H](O)c1cc(Br)c2[nH]nnc2n1	8.5

C8H12O2S (±2 kJ/mol)

isomer	relative enthalpy (kJ/mol)
O=C(O)C[C@H]1C=CCC[C@@H]1S	0.0
CC(=O)O[C@H]1C=CCC[C@@H]1S	29.7
CO[C@@H]1C=C[C@@H]([S@](C)=O)C=C1	241.6
C=C(C)[C@H]1[C@H]2[C@@H]1[C@@H]2S(C)(=O)=O	324.9
CS(=O)(=O)[C@@H]1C=C[C@H](C)C=C1	126.6

C8H12O2 (±0.8 kJ/mol)

isomer	relative enthalpy (kJ/mol)
C=C/C=C(/C(=O)O)C(C)C	0.0
C=C/C=C(\C(=O)O)C(C)C	4.9